Isomers (computed, gas phase, 298.15 K):

**C6H8NOP (±0.4 kcal/mol)**

isomer: ΔH relative to the lowest isomer listed (kcal/mol)
OC[P@H]c1ccncc1: 0.0
CP(C)C(=C=O)CC#N: 5.6

**C8H10O2 (±0.5 kcal/mol)**

OCCc1cccc(O)c1: 0.0
C#C[C@H]1CCC(=O)[C@H](O)C1: 34.6
C#CC/C=C/OCC(C)=O: 64.3
C#C/C=C\O[C@H](C=C)OC: 81.9

**C20H35NO2 (±0.3 kcal/mol)**

CC(=O)N[C@H]1CCCC[C@H]2C[C@H]([C@H](C)CC=O)CCCC[C@H]2C1: 0.0
CC(=O)N[C@H]1CCCC[C@H]2C[C@H]([C@@H](C)CC=O)CCCC[C@@H]2C1: 1.3
CC(=O)N[C@H]1CCCC[C@H]2C[C@@H]([C@H](C)CC=O)CCCC[C@H]2C1: 1.4
CC(=O)N[C@H]1CCCC[C@@H]2C[C@H]([C@H](C)CC=O)CCCC[C@H]2C1: 1.4

**C6H11NO2 (±0.19 kcal/mol)**

COCC(=O)/C=C/CN: 0.0
COCC(=O)/C=C\CN: 2.1

**C17H17N3O2S (±1 kcal/mol)**

CC(=O)Nc1ccc(C#N)c(Cc2sc3c(c2CO)CCC3)n1: 0.0
C[C@H]1CC[C@H](S(=O)(=O)c2nc3cccnc3[nH]2)c2ccccc21: 3.2
Nc1nnc([C@H](O)Sc2cccc(CCc3ccccc3)c2)o1: 23.4

**C3H4N4O (±0.4 kcal/mol)**

NC(=O)n1cncn1: 0.0
NC(=O)c1nnc[nH]1: 3.4
NC(=O)n1nccn1: 17.3
CC(=O)n1cnnn1: 38.8
CC(=O)n1ncnn1: 39.9
CC(=O)c1nn[nH]n1: 41.6
O/N=C\c1nnc[nH]1: 55.7
O/N=C\n1cncn1: 58.5
O/N=C\n1cnnc1: 66.6
ONc1nccnn1: 73.1
O/N=C\n1nccn1: 73.6
ONc1cnnnc1: 94.2

**C14H17BN4O3 (±0.9 kcal/mol)**

CC(C)(C)c1nc(/C=N/c2ccccc2C=O)n(B(O)O)n1: 0.0
NCN(Cc1ccccc1)c1ccc(B(O)O/C=N\O)nc1: 67.0

**C14H26N2O (±0.3 kcal/mol)**

CC(C)(C)C[C@]1(C(N)=O)CCC[C@@H]2NCC[C@@H]21: 0.0
CC(C)(C)C[C@]1(C(N)=O)CCC[C@@H]2NCC[C@H]21: 0.6
CC(C)(C)C[C@]1(C(N)=O)CCC[C@H]2NCC[C@@H]21: 0.7
CC(C)(C)C[C@]1(C(N)=O)CCC[C@H]2NCC[C@H]21: 1.7